**Enthalpies of homolysis, calculated (gas phase, 298.15 K, machine-learned potential, ±0.5 kcal/mol)**

CC(=O)Nc1nc(CO)c[nH]1:

bond,radicals formed,enthalpy of homolysis (kcal/mol)
C-H,CC(=O)Nc1nc(CO)[c][nH]1 + [H] (hydrogen atom),121.2
C-N,CC([NH])=O + OCc1c[nH][c]n1,120.9
C-C,CC(=O)Nc1n[c]c[nH]1 + [CH2]O,106.7
O-H,CC(=O)Nc1nc(C[O])c[nH]1 + [H] (hydrogen atom),105.6
C-H,[CH2]C(=O)Nc1nc(CO)c[nH]1 + [H] (hydrogen atom),97.7
N-H,CC(=O)[N]c1nc(CO)c[nH]1 + [H] (hydrogen atom),91.8
C-C,[CH3] (methyl radical) + O=[C]Nc1nc(CO)c[nH]1,91.5
N-H,CC(=O)NC1=NC(CO)=C[N]1 + [H] (hydrogen atom),88.9
C-H,CC(=O)Nc1nc([CH]O)c[nH]1 + [H] (hydrogen atom),83.1
C-O,[CH2]c1c[nH]c(NC(C)=O)n1 + [OH] (hydroxyl radical),82.7
C-N,C[C]=O (acetyl radical) + [NH]c1nc(CO)c[nH]1,80.9

N#CN1CCN(CO)CC1:

bond,radicals formed,enthalpy of homolysis (kcal/mol)
C-N,[C]#N + OCN1CC[N]CC1,110.9
O-H,N#CN1CCN(C[O])CC1 + [H] (hydrogen atom),105.2
C-H,N#CN1[CH]CN(CO)CC1 + [H] (hydrogen atom),95.9
C-H,N#CN1CCN([CH]O)CC1 + [H] (hydrogen atom),94.1
C-H,N#CN1C[CH]N(CO)CC1 + [H] (hydrogen atom),93.6
C-O,[CH2]N1CCN(C#N)CC1 + [OH] (hydroxyl radical),91.0
C-N,N#CN1CC[N]CC1 + [CH2]O,82.7

COCOC[N+](=O)[O-]:

bond,radicals formed,enthalpy of homolysis (kcal/mol)
C-H,CO[CH]OC[N+](=O)[O-] + [H] (hydrogen atom),99.0
C-H,[CH2]OCOC[N+](=O)[O-] + [H] (hydrogen atom),97.8
C-H,COCO[CH][N+](=O)[O-] + [H] (hydrogen atom),94.2
C-O,C[O] (methoxy radical) + [CH2]OC[N+](=O)[O-],91.3
C-O,[CH2]OC + [O]C[N+](=O)[O-],90.4
C-O,COC[O] + [CH2][N+](=O)[O-],85.9
C-O,[CH3] (methyl radical) + [O]COC[N+](=O)[O-],83.1
C-N,[CH2]OCOC + O=[N+][O-],59.2

Nc1nc(C(=O)O)cs1:

bond,radicals formed,enthalpy of homolysis (kcal/mol)
C-H,Nc1nc(C(=O)O)[c]s1 + [H] (hydrogen atom),121.0
O-H,Nc1nc(C([O])=O)cs1 + [H] (hydrogen atom),110.9
C-O,Nc1nc([C]=O)cs1 + [OH] (hydroxyl radical),110.7
C-C,Nc1n[c]cs1 + O=[C]O,108.4
C-N,[NH2] (amino radical) + O=C(O)c1cs[c]n1,107.8
N-H,[NH]c1nc(C(=O)O)cs1 + [H] (hydrogen atom),89.8

[C-]#[N+]CCO:

bond,radicals formed,enthalpy of homolysis (kcal/mol)
O-H,[C-]#[N+]CC[O] + [H] (hydrogen atom),106.9
C-H,[C-]#[N+]C[CH]O + [H] (hydrogen atom),96.5
C-O,[C-]#[N+]C[CH2] + [OH] (hydroxyl radical),96.1
C-H,[C-]#[N+][CH]CO + [H] (hydrogen atom),95.7
C-C,[C-]#[N+][CH2] + [CH2]O,82.4

CN(O)c1nnns1:

bond,radicals formed,enthalpy of homolysis (kcal/mol)
C-H,[CH2]N(O)c1nnns1 + [H] (hydrogen atom),95.0
C-N,C[N]O + [c]1nnns1,87.4
O-H,CN([O])c1nnns1 + [H] (hydrogen atom),74.4
C-N,[CH3] (methyl radical) + O[N]c1nnns1,67.6
N-O,C[N]c1nnns1 + [OH] (hydroxyl radical),55.9

COc1ccc(C=NC(=O)CC#N)cc1:

bond,radicals formed,enthalpy of homolysis (kcal/mol)
C-H,COc1c[c]c(C=NC(=O)CC#N)cc1 + [H] (hydrogen atom),113.3
C-H,COc1[c]cc(C=NC(=O)CC#N)cc1 + [H] (hydrogen atom),113.2
C-C,[CH2]C(=O)N=Cc1ccc(OC)cc1 + [C]#N,112.8
C-C,COc1cc[c]cc1 + [CH]=NC(=O)CC#N,112.3
C-O,C[O] (methoxy radical) + N#CCC(=O)N=Cc1cc[c]cc1,103.5
C-H,COc1ccc([C]=NC(=O)CC#N)cc1 + [H] (hydrogen atom),100.5
C-H,[CH2]Oc1ccc(C=NC(=O)CC#N)cc1 + [H] (hydrogen atom),98.4
C-H,COc1ccc(C=NC(=O)[CH]C#N)cc1 + [H] (hydrogen atom),90.3
C-N,COc1ccc(C=[N])cc1 + N#CC[C]=O,81.6
C-O,[CH3] (methyl radical) + N#CCC(=O)N=Cc1ccc([O])cc1,66.2
C-C,COc1ccc(C=N[C]=O)cc1 + [CH2]C#N,57.9

CC(=O)Nc1cnc(C#N)cn1:

bond,radicals formed,enthalpy of homolysis (kcal/mol)
C-C,CC(=O)Nc1cn[c]cn1 + [C]#N,126.8
C-N,CC([NH])=O + N#Cc1cn[c]cn1,111.7
C-H,CC(=O)Nc1[c]nc(C#N)cn1 + [H] (hydrogen atom),109.3
C-H,CC(=O)Nc1cnc(C#N)[c]n1 + [H] (hydrogen atom),109.2
N-H,CC(=O)[N]c1cnc(C#N)cn1 + [H] (hydrogen atom),103.0
C-H,[CH2]C(=O)Nc1cnc(C#N)cn1 + [H] (hydrogen atom),98.0
C-C,[CH3] (methyl radical) + N#Cc1cnc(N[C]=O)cn1,90.2
C-N,C[C]=O (acetyl radical) + N#Cc1cnc([NH])cn1,87.1